**Calculated conformers (gas phase, atoms numbered as in the SMILES, hydrogens last, ±0.1 kcal/mol)**

CC#CC[C@@H](Br)CC

conformer: shape, relative energy (kcal/mol)
1: C3-C4-C5-Br6 172°; C4-C5-C7-C8 173°, 0.00
2: C3-C4-C5-Br6 178°; C4-C5-C7-C8 -54°, 0.31
3: C3-C4-C5-Br6 -68°; C4-C5-C7-C8 172°, 0.91
4: C3-C4-C5-Br6 -70°; C4-C5-C7-C8 59°, 0.96
5: C3-C4-C5-Br6 65°; C4-C5-C7-C8 175°, 1.05

N#CCC/N=C\S

1: C2-C3-C4-N5 180°; C3-C4-N5-C6 -180°; N5-C6-S7-H13 -180°, 0.00
2: C2-C3-C4-N5 -65°; C3-C4-N5-C6 173°; N5-C6-S7-H13 -179°, 0.59
3: C2-C3-C4-N5 177°; C3-C4-N5-C6 95°; N5-C6-S7-H13 179°, 0.87
4: C2-C3-C4-N5 66°; C3-C4-N5-C6 -176°; N5-C6-S7-H13 -1°, 1.62
5: C2-C3-C4-N5 62°; C3-C4-N5-C6 93°; N5-C6-S7-H13 179°, 1.89